## Electron affinities of radicals, calculated (gas phase, 298.15 K, from a machine-learned potential, ±2 kJ/mol)

| radical | anion | electron affinity (kJ/mol) |
| --- | --- | --- |
| [NH]c1ccc(NC(=S)N[N+](=O)[O-])cc1 | [NH-]c1ccc(NC(=S)N[N+](=O)[O-])cc1 | 223.0 |
| Nc1ccc([N]C(=S)N[N+](=O)[O-])cc1 | Nc1ccc([N-]C(=S)N[N+](=O)[O-])cc1 | 305.1 |
| CC(C)(C)C(C)(C)[CH]C#N | CC(C)(C)C(C)(C)[CH-]C#N | 146.1 |
| [CH2]S(=O)(=O)c1cccc(C=CC#N)c1 | [CH2-]S(=O)(=O)c1cccc(C=CC#N)c1 | 264.2 |
| NCC1CCCC1O[O] | NCC1CCCC1O[O-] | 153.9 |
| CO[C](C(=O)O)C(=O)O | CO[C-](C(=O)O)C(=O)O | 270.8 |
| COC(C([O])=O)C(=O)O | COC(C(=O)[O-])C(=O)O | 451.5 |
| C=C([SiH3])COC=C[NH] | C=C([SiH3])COC=C[NH-] | 113.4 |